## Bond strengths of CCN(C)C(C)=O, computed (gas phase, 298.15 K, ±0.4 kcal/mol)

bond	radicals formed	bond dissociation enthalpy (kcal/mol)
C-C	methyl radical, [CH3] + [CH2]N(C)C(C)=O	81.4
C-C	CCN(C)[C]=O + methyl radical, [CH3]	85.8
C-N	CC[N]C(C)=O + methyl radical, [CH3]	88.6
C-N	ethyl radical, [CH2]C + C[N]C(C)=O	89.0
C-N	CC[N]C + acetyl radical, C[C]=O	89.8
C-H	[CH2]N(CC)C(C)=O + hydrogen atom, [H]	91.3
C-H	C[CH]N(C)C(C)=O + hydrogen atom, [H]	92.3
C-H	[CH2]C(=O)N(C)CC + hydrogen atom, [H]	98.9
C-H	[CH2]CN(C)C(C)=O + hydrogen atom, [H]	102.1